# Computed electron affinities of radicals (isolated molecules, 298.15 K, machine-learned potential, ±0.5 kcal/mol)

| radical | anion | electron affinity (kcal/mol) |
| --- | --- | --- |
| CC(=O)C1C[N]CCO1 | CC(=O)C1C[N-]CCO1 | 29.9 |
| [CH2]C(=O)C1CNCCO1 | [CH2-]C(=O)C1CNCCO1 | 44.3 |